Computed conformers (gas phase, atoms numbered as in the SMILES, hydrogens last, from a machine-learned potential, ±0.1 kcal/mol)

CSCSSC[N+](=O)[O-]

| conformer | shape | ΔE (kcal/mol) |
| --- | --- | --- |
| 1 | C1-S2-C3-S4 -78°; S2-C3-S4-S5 168°; C3-S4-S5-C6 -91°; S4-S5-C6-N7 77°; S5-C6-N7-O8 84° | 0.00 |
| 2 | C1-S2-C3-S4 -62°; S2-C3-S4-S5 -68°; C3-S4-S5-C6 88°; S4-S5-C6-N7 65°; S5-C6-N7-O8 74° | 0.01 |
| 3 | C1-S2-C3-S4 75°; S2-C3-S4-S5 -161°; C3-S4-S5-C6 -88°; S4-S5-C6-N7 84°; S5-C6-N7-O8 88° | 0.49 |
| 4 | C1-S2-C3-S4 75°; S2-C3-S4-S5 -160°; C3-S4-S5-C6 -87°; S4-S5-C6-N7 81°; S5-C6-N7-O8 -94° | 0.51 |
| 5 | C1-S2-C3-S4 65°; S2-C3-S4-S5 59°; C3-S4-S5-C6 90°; S4-S5-C6-N7 -86°; S5-C6-N7-O8 -91° | 0.91 |

CCCOC(=O)[C@@H](O)[N+](=O)[O-]

| conformer | shape | ΔE (kcal/mol) |
| --- | --- | --- |
| 1 | C1-C2-C3-O4 -59°; C2-C3-O4-C5 -81°; C3-O4-C5-O6 -6°; O4-C5-C7-O8 170°; C5-C7-O8-H20 23°; hydrogen bond O8-H···O6 2.12 Å | 0.00 |
| 2 | C1-C2-C3-O4 63°; C2-C3-O4-C5 -174°; C3-O4-C5-O6 -3°; O4-C5-C7-O8 171°; C5-C7-O8-H20 24°; hydrogen bond O8-H···O6 2.13 Å | 0.08 |
| 3 | C1-C2-C3-O4 -178°; C2-C3-O4-C5 -82°; C3-O4-C5-O6 -4°; O4-C5-C7-O8 170°; C5-C7-O8-H20 25°; hydrogen bond O8-H···O6 2.13 Å | 0.34 |
| 4 | C1-C2-C3-O4 180°; C2-C3-O4-C5 -174°; C3-O4-C5-O6 -2°; O4-C5-C7-O8 175°; C5-C7-O8-H20 22°; hydrogen bond O8-H···O6 2.12 Å | 0.55 |
| 5 | C1-C2-C3-O4 60°; C2-C3-O4-C5 85°; C3-O4-C5-O6 -1°; O4-C5-C7-O8 172°; C5-C7-O8-H20 24°; hydrogen bond O8-H···O6 2.13 Å | 0.70 |

CS[C@H]1C=C[C@H](SC)C=C1

| conformer | shape | ΔE (kcal/mol) |
| --- | --- | --- |
| 1 | C1-S2-C3-C4 -63°; C5-C6-S7-C8 -63° | 0.00 |
| 2 | C1-S2-C3-C4 162°; C5-C6-S7-C8 -63° | 2.52 |
| 3 | C1-S2-C3-C4 76°; C5-C6-S7-C8 161° | 5.00 |
| 4 | C1-S2-C3-C4 75°; C5-C6-S7-C8 75° | 5.05 |

CSC[C@@H](C#N)C1CC1

| conformer | shape | ΔE (kcal/mol) |
| --- | --- | --- |
| 1 | C1-S2-C3-C4 -76°; S2-C3-C4-C5 172°; C3-C4-C7-C8 -154° | 0.00 |
| 2 | C1-S2-C3-C4 -91°; S2-C3-C4-C5 62°; C3-C4-C7-C8 -155° | 0.06 |
| 3 | C1-S2-C3-C4 -90°; S2-C3-C4-C5 64°; C3-C4-C7-C8 154° | 0.15 |
| 4 | C1-S2-C3-C4 92°; S2-C3-C4-C5 -63°; C3-C4-C7-C8 84° | 0.20 |
| 5 | C1-S2-C3-C4 95°; S2-C3-C4-C5 175°; C3-C4-C7-C8 -151° | 0.49 |